**Heats of reaction, computed (isolated molecules, 298.15 K, from a machine-learned potential, ±0.03 eV)**

reaction	type	ΔH (eV)	ΔG (eV)
CC#Cc1cccc(CCl)c1 + chlorine, ClCl → CC#Cc1cc(CCl)ccc1Cl + hydrogen chloride, Cl	chlorination of the aromatic ring	-1.237	-1.215
CC#Cc1cccc(CCl)c1 + nitric acid, O[N+](=O)[O-] → CC#Cc1cc(CCl)cc([N+](=O)[O-])c1 + water, O	nitration of the aromatic ring with nitric acid	-1.278	-1.217
CCCOC(=S)CC(C)C + methane, C → CCC(C)C + CCCOC=S	exchange of groups with methane	0.429	0.325
CCCOC(=S)CC(C)C + methane, C → ethane, CC + CCCOC(=S)CCC	exchange of groups with methane	0.205	0.158
NNC#Cn1ccnc1 + nitric acid, O[N+](=O)[O-] → NNC#Cn1ccnc1[N+](=O)[O-] + water, O	nitration of the aromatic ring with nitric acid	-0.912	-0.847
NNC#Cn1ccnc1 + chlorine, ClCl → NNC#Cn1cnc(Cl)c1 + hydrogen chloride, Cl	chlorination of the aromatic ring	-1.185	-1.161
CC(=O)OC1COOC1 + chlorine, ClCl → CC(=O)OC1COOC1Cl + hydrogen chloride, Cl	chlorination of a saturated carbon	-1.323	-1.303
CC(=O)OC1COOC1 + water, O → acetic acid, CC(=O)O + OC1COOC1	hydrolysis of the C(=O)-O bond	0.157	0.086
CC(C)(C)CCc1cccc(S)c1 + chlorine, ClCl → CC(C)(C)CC(Cl)c1cccc(S)c1 + hydrogen chloride, Cl	chlorination of a saturated carbon	-1.263	-1.206
CC(C)(C)CCc1cccc(S)c1 + nitric acid, O[N+](=O)[O-] → CC(C)(C)CCc1cccc(S)c1[N+](=O)[O-] + water, O	nitration of the aromatic ring with nitric acid	-1.169	-1.066
Oc1ccc(-c2ccccc2)o1 + nitric acid, O[N+](=O)[O-] → O=[N+]([O-])c1ccc(-c2ccc(O)o2)cc1 + water, O	nitration of the aromatic ring with nitric acid	-1.351	-1.289
Oc1ccc(-c2ccccc2)o1 + chlorine, ClCl → Oc1cc(Cl)c(-c2ccccc2)o1 + hydrogen chloride, Cl	chlorination of the aromatic ring	-1.131	-1.098
COCC(=O)OCC(C)(C)C + methane, C → isobutane, CC(C)C + CCOC(=O)COC	exchange of groups with methane	0.228	0.139
COCC(=O)OCC(C)(C)C + chlorine, ClCl → COCC(=O)OCC(C)(C)CCl + hydrogen chloride, Cl	chlorination of a saturated carbon	-1.245	-1.206
FC(F)(F)c1cc(C2CC2)on1 + hydrogen, [H][H] → CC(C)c1cc(C(F)(F)F)no1	opening of the three-membered ring with hydrogen	-1.615	-1.268
FC(F)(F)c1cc(C2CC2)on1 + methane, C → Cc1cc(C2CC2)on1 + fluoroform, FC(F)F	exchange of groups with methane	-0.033	-0.116